## Bond strengths of C=Cc1nc2ccc(C(N)=O)cc2[nH]1 (calculated, gas phase, 298.15 K, machine-learned potential, ±2 kJ/mol)

| bond | radicals formed | bond dissociation enthalpy (kJ/mol) |
| --- | --- | --- |
| C-C | [CH]=C + NC(=O)c1ccc2n[c][nH]c2c1 | 511.6 |
| C-C | C=Cc1nc2cc[c]cc2[nH]1 + N[C]=O | 426.2 |
| C-N | C=Cc1nc2ccc([C]=O)cc2[nH]1 + [NH2] | 409.2 |
| C-H | [CH]=Cc1nc2ccc(C(N)=O)cc2[nH]1 + [H] | 463.6 |
| C-H | C=[C]c1nc2ccc(C(N)=O)cc2[nH]1 + [H] | 448.0 |
| C-H | C=Cc1nc2[c]cc(C(N)=O)cc2[nH]1 + [H] | 480.2 |
| C-H | C=Cc1nc2c[c]c(C(N)=O)cc2[nH]1 + [H] | 464.7 |
| N-H | C=Cc1nc2ccc(C([NH])=O)cc2[nH]1 + [H] | 462.2 |
| C-H | C=Cc1nc2ccc(C(N)=O)[c]c2[nH]1 + [H] | 471.5 |
| N-H | C=CC1=Nc2ccc(C(N)=O)cc2[N]1 + [H] | 407.4 |